# Bonds broken and formed (computed, gas phase, 298.15 K, bond dissociation enthalpies in kcal/mol, ±0.5 kcal/mol)

Cc1csc(N(C)C)n1 + chlorine, ClCl → hydrogen chloride, Cl + Cc1csc(N(C)CCl)n1: ΔH -31.9 kcal/mol
  broken: H-C in Cc1csc(N(C)C)n1 91.2, Cl-Cl in chlorine, ClCl 57.8
  formed: H-Cl in hydrogen chloride, Cl 103.0, C-Cl in Cc1csc(N(C)CCl)n1 77.9

Cc1csc(O)n1 + methane, C → ethane, CC + Oc1nccs1: ΔH 7.3 kcal/mol
  broken: C-C in Cc1csc(O)n1 107.4, C-H in methane, C 104.7
  formed: C-C in ethane, CC 90.0, C-H in Oc1nccs1 114.8